A distorted molecule: computed positions (bohr), displacements from the relaxed shape (bohr), forces (hartree/bohr, ±0.00018) and work on the way back, half of force times distance (hartree); atoms in the order of the SMILES, hydrogens last

C#CCC(=C)/C=C\C:

atom x y z dx dy dz Fx Fy Fz work
C1 -5.621 4.724 -0.490 -0.029 0.164 0.094 0.0222 -0.0157 0.0005 0.0016
C2 -3.413 3.981 -0.348 -0.008 -0.026 -0.073 -0.0646 0.0162 0.0108 0.0003
C3 -0.899 3.179 0.160 -0.141 -0.146 0.073 0.0945 0.0323 -0.0341 0.0103
C4 -0.183 0.394 0.647 0.099 -0.180 -0.067 -0.0116 0.1091 -0.0121 0.0100
C5 -2.097 -1.038 0.907 0.042 0.087 -0.007 -0.0176 -0.0600 0.0069 0.0030
C6 2.425 0.022 1.040 0.027 0.045 -0.109 0.0066 -0.1384 -0.0617 -0.0003
C7 3.704 -2.162 0.229 0.029 -0.122 -0.075 0.0377 0.0532 0.0218 0.0035
C8 2.701 -4.080 -1.499 0.020 0.051 -0.179 0.0542 -0.0462 0.0403 0.0042
H9 -7.646 5.153 -0.616 -0.131 0.092 0.236 0.0250 -0.0024 -0.0005 0.0018
H10 0.328 3.783 -1.669 0.027 -0.027 -0.051 -0.0257 -0.0132 0.0343 0.0010
H11 0.195 4.383 1.616 0.157 -0.107 0.021 -0.0267 -0.0143 -0.0151 0.0015
H12 -4.015 -0.670 0.723 0.071 -0.072 0.132 -0.0272 0.0179 -0.0061 0.0020
H13 -1.635 -2.874 1.351 0.101 0.179 -0.097 0.0012 -0.0467 0.0122 0.0047
H14 3.487 1.216 1.949 0.039 -0.160 -0.273 0.0500 0.0716 0.0536 0.0121
H15 5.853 -2.372 0.812 0.201 -0.207 -0.007 -0.0480 0.0077 -0.0123 0.0056
H16 1.067 -3.530 -2.217 0.167 0.091 -0.008 -0.0721 0.0279 -0.0420 0.0046
H17 3.983 -4.868 -2.921 -0.066 -0.263 -0.139 0.0004 0.0100 0.0043 0.0016
H18 2.167 -5.670 -0.303 -0.202 0.172 -0.092 0.0017 -0.0091 -0.0007 0.0009

Sum of the work: 0.0685 hartree. Energy above the relaxed shape: 0.0679 hartree